## Geometry (computed, isolated molecules, Å, at the energy minimum)

34
C13H19NS
C 0.84 4.31 -1.18
S 1.08 -1.76 -0.09
C -1.65 -1.75 1.82
H -0.69 -3.62 1.39
C 0.70 -2.51 2.60
H 1.04 -0.48 1.90
H -1.38 -0.84 2.37
N 0.37 0.31 -2.38
H -2.53 -0.79 0.12
C -0.64 -0.54 -1.78
C -0.45 -0.80 -0.28
H -1.63 -0.10 -1.94
H -1.16 -3.44 3.06
C 1.37 -1.50 1.68
C -0.57 2.36 -1.43
H 0.97 5.35 -0.89
H 2.59 1.69 -2.44
H -1.24 4.25 -0.67
H 1.26 -0.16 -2.43
H -1.89 -2.39 -0.22
C 1.92 3.58 -1.68
H 0.71 -2.09 3.61
C 1.75 2.25 -2.05
H -0.28 0.16 0.22
H -2.67 -2.00 2.13
H -1.54 1.91 -1.32
H -0.64 -1.49 -2.31
H 2.45 -1.51 1.82
H 2.89 4.04 -1.79
C -0.39 3.69 -1.06
C -1.69 -1.46 0.32
C -0.72 -2.90 2.22
C 0.51 1.62 -1.94
H 1.31 -3.41 2.64

Structure: c1ccc(NC[C@H]2CCCCCS2)cc1

44
C16H24N2O2
C 0.95 -0.18 1.92
H 1.48 2.77 0.23
C 0.34 -2.07 -2.51
C 0.55 -2.60 -3.77
C -0.13 -1.09 2.48
C -0.73 1.06 -0.86
H 0.66 -2.62 -1.63
H -0.80 -1.38 1.68
H 0.39 1.79 2.35
H 1.05 -3.56 -3.87
H 0.37 -2.01 2.81
H -2.13 -0.20 1.05
H 0.15 -0.75 -0.40
H -1.79 -1.14 3.86
C -0.70 -0.14 -3.49
N -0.52 -0.36 -1.06
C 1.76 1.85 0.73
H 0.04 1.66 -1.37
H -0.26 -0.61 4.57
H 1.71 -0.01 2.70
H -3.20 0.65 3.05
C -0.89 -0.54 3.68
C -0.30 -0.83 -2.35
C 0.54 1.22 1.43
C 2.72 -0.30 0.35
C -0.48 -0.68 -4.75
H -0.81 -0.12 -5.62
C -2.29 1.16 2.73
C 0.14 -1.91 -4.91
H -0.89 2.53 0.63
H -1.18 0.83 -3.40
O 1.57 -0.95 0.88
H 0.31 -2.32 -5.89
O -1.23 0.83 3.61
C -0.77 1.44 0.63
H -1.68 1.34 -1.30
H 3.44 -0.15 1.17
H -2.90 1.32 0.72
H -2.43 2.23 2.87
H 2.50 2.11 1.49
H 1.90 0.86 -1.07
H 3.13 -0.97 -0.39
N 2.44 0.98 -0.23
C -2.05 0.87 1.25

Structure: c1ccc(NC[C@H]2CCOCC[C@H]3OCNC[C@@H]23)cc1

44
C16H24N2O2
C -0.53 0.10 -0.22
H 3.94 -0.87 -0.97
H -1.12 -1.59 3.03
C -1.96 1.17 -1.91
H 0.40 0.42 -0.69
H 2.38 -0.08 -1.09
H -4.49 2.22 -3.91
H -0.29 2.40 -1.33
H 3.34 -1.61 1.37
H -3.14 4.30 -3.90
H 0.95 -2.18 1.92
C -3.57 2.26 -3.35
H 1.09 -2.96 -2.25
H -0.78 0.86 0.53
N -1.55 0.01 -1.25
O 2.38 -2.15 -0.93
C 0.55 -1.18 1.72
H 0.93 -1.22 -2.09
H 0.64 -1.35 4.54
C 1.10 -2.14 -1.53
H 1.42 0.76 1.31
C -0.35 -1.26 0.46
H -2.32 -0.59 -0.99
N 0.26 -0.50 4.15
C -0.03 -2.38 -0.54
H -0.92 -2.58 -1.13
C -1.63 3.46 -2.62
H -0.96 0.10 2.60
C -2.81 3.43 -3.35
H -1.03 4.36 -2.59
O 2.28 -0.03 3.00
C 2.92 -0.89 -0.58
H 1.87 0.61 4.85
H -1.34 -1.52 0.85
C 2.99 -0.68 0.92
C -0.39 -0.79 2.88
H 0.20 -3.29 0.02
C -3.15 1.14 -2.65
H -3.74 0.24 -2.67
C 1.75 -0.22 1.68
C -1.21 2.34 -1.90
C 1.32 0.43 3.93
H 3.75 0.07 1.12
H 0.88 1.37 3.57

Structure: c1ccc(NC[C@H]2CCOCC[C@@H]3OCNC[C@@H]23)cc1

30
C12H13N3S2
H -3.07 -0.42 -0.69
H 3.65 3.66 -2.26
C 1.45 1.81 -0.44
C -2.30 -1.53 2.22
H 3.97 1.44 -3.34
H 1.30 -1.43 -0.95
N -2.68 -3.79 1.95
H 0.75 1.94 0.37
C -2.00 -0.13 1.79
C 3.09 2.80 -1.92
H 2.03 3.87 -0.40
S -2.16 -2.61 -0.39
N -2.49 -1.85 3.48
C 0.16 -0.60 0.58
N 0.89 -0.55 -0.67
H -2.94 0.43 1.71
H -1.41 0.36 2.57
C 1.62 0.57 -1.05
C 2.54 0.46 -2.10
C -2.41 -2.65 1.34
H -1.23 0.97 0.13
H -1.57 -0.70 -1.59
S -2.79 -3.45 3.54
H 0.14 -1.63 0.91
H 2.68 -0.51 -2.58
H 0.68 -0.02 1.36
C 2.18 2.91 -0.88
C 3.26 1.56 -2.53
C -2.06 -0.82 -0.63
C -1.27 -0.08 0.45

Structure: c1ccc(NC[C@H]2CSc3nsnc3C2)cc1

38
C13H20N4S
S 1.00 -4.00 0.67
H 3.34 -2.41 -1.75
H 1.05 2.29 1.02
C -0.31 -3.19 -0.28
H 1.98 -4.48 -1.46
C 1.31 -1.75 -1.62
C -3.77 3.18 1.55
H 2.53 -0.22 -2.53
N -1.15 3.24 0.61
C 0.53 0.45 0.05
H -3.10 1.53 2.76
H -0.95 0.61 2.35
H 0.92 -1.27 1.04
H -4.08 4.86 0.22
H -0.78 -1.40 -1.31
C 1.61 -0.29 -1.96
C 0.68 1.31 1.30
H -0.54 -3.81 -1.15
C -2.84 2.28 2.02
H -1.18 -3.16 0.37
C -2.07 4.12 0.18
N 0.18 -0.91 0.44
C 2.28 -3.87 -0.60
H 1.40 0.84 1.97
H 1.06 -2.27 -2.56
H -4.79 3.15 1.92
H 3.17 -4.32 -0.17
N -0.57 1.47 2.01
H 2.88 -1.86 -0.15
C 0.06 -1.79 -0.72
C 2.53 -2.43 -1.01
H 2.00 1.43 -0.94
H -0.32 0.83 -0.54
C -3.38 4.13 0.61
N 1.76 0.47 -0.72
C -1.53 2.34 1.52
H -1.72 4.83 -0.55
H 0.79 0.10 -2.58

Structure: c1ccc(NC[C@H]2NC[C@H]3CCSC[C@H]3N2)nc1

38
C13H20N4S
H -3.37 -0.54 0.74
C -1.27 -2.93 2.00
H -0.12 0.54 -3.09
H -1.04 -0.82 1.69
C -3.22 -1.46 0.18
H -1.13 -3.85 1.44
H 0.95 0.16 0.33
H -2.98 -3.71 3.08
C 2.63 2.07 -0.78
C -0.89 -1.74 1.12
H 2.82 1.01 -0.87
C -1.74 -1.64 -0.15
C 3.32 4.29 -0.16
C 2.03 4.71 -0.48
H 4.05 4.99 0.20
H 1.22 -1.79 1.60
N -1.31 -0.55 -1.02
C 0.11 -0.63 -1.33
H 4.59 2.56 -0.07
S -3.89 -2.86 1.10
H -1.47 0.34 -0.54
H -2.88 -1.95 3.07
N 0.32 1.82 -1.52
H 1.76 5.75 -0.38
H -3.79 -1.39 -0.75
H 0.25 -1.55 -1.91
N 1.08 3.90 -0.94
C 0.59 -1.80 0.72
H -1.63 -2.57 -0.71
H -0.61 -2.96 2.87
H 0.77 -2.75 0.20
C -2.72 -2.85 2.47
H -0.44 2.39 -1.85
C 0.50 0.55 -2.20
N 1.00 -0.73 -0.17
C 3.61 2.94 -0.32
C 1.37 2.61 -1.08
H 1.54 0.44 -2.51

Structure: c1ccc(NC[C@H]2NC[C@@H]3CCSC[C@H]3N2)nc1